**Reaction energies (computed, isolated molecules, 298.15 K, machine-learned potential, ±0.8 kcal/mol)**

reaction: type; ΔH (kcal/mol)
C=CC(OC=CS)c1ccc(F)cc1 + O -> C=CC(OC(O)CS)c1ccc(F)cc1: addition of water to the C=C bond; -17.7
C=CC(OC=CS)c1ccc(F)cc1 + ClCl -> C=CC(Cl)(OC=CS)c1ccc(F)cc1 + Cl: chlorination of a saturated carbon; -30.7
C=CC(OC=CS)c1ccc(F)cc1 + C=CC=C -> C=CC(OC1CC=CCC1S)c1ccc(F)cc1: Diels-Alder reaction with 1,3-butadiene; -40.1
C=CC(OC=CS)c1ccc(F)cc1 + C -> C=C + CC(OC=CS)c1ccc(F)cc1: exchange of groups with methane; 2.7
C=CC(OC=CS)c1ccc(F)cc1 + Cl -> C=CC(OCC(S)Cl)c1ccc(F)cc1: addition of hydrogen chloride to the C=C bond; -9.9
C=CC(OC=CS)c1ccc(F)cc1 + ClCl -> C=CC(OC=CS)c1ccc(F)cc1Cl + Cl: chlorination of the aromatic ring; -29.1
C=CC(OC=CS)c1ccc(F)cc1 + C -> C=CC + Fc1ccc(COC=CS)cc1: exchange of groups with methane; 4.8
C=CC(OC=CS)c1ccc(F)cc1 + Br -> Fc1ccc(C(CCBr)OC=CS)cc1: addition of hydrogen bromide to the C=C bond; -19.7